## Bond lengths and angles, calculated (isolated molecules, atoms numbered as in the SMILES, hydrogens last)

### C=CO[C@H](/C=C/C(N)=O)C(C)C

bond: length (Å)
C1=C2: 1.333
C2-O3: 1.357
O3-C4: 1.423
C4-C5: 1.495
C5=C6: 1.331
C6-C7: 1.487
C7-N8: 1.360
C7=O9: 1.218
C4-C10: 1.534
C10-C11: 1.524
C10-C12: 1.523
C1-H13: 1.078
C1-H14: 1.078
C2-H15: 1.081
C4-H16: 1.096
C5-H17: 1.085
C6-H18: 1.083
N8-H19: 1.003
N8-H20: 1.001
C10-H21: 1.094
C11-H22: 1.089
C11-H23: 1.089
C11-H24: 1.089
C12-H25: 1.090
C12-H26: 1.089
C12-H27: 1.089

angle: value (degrees)
C1-C2-O3: 128.4
C2-O3-C4: 117.7
O3-C4-C5: 112.7
O3-C4-C10: 107.4
C5-C4-C10: 111.6
C4-C5-C6: 125.5
C5-C6-C7: 119.9
C6-C7-N8: 114.3
C6-C7-O9: 123.5
N8-C7-O9: 122.2
C4-C10-C11: 111.9
C4-C10-C12: 110.4
C11-C10-C12: 111.2

### C[C@H](F)CCN

bond: length (Å)
C1-C2: 1.507
C2-F3: 1.403
C2-C4: 1.512
C4-C5: 1.520
C5-N6: 1.463
C1-H7: 1.088
C1-H8: 1.089
C1-H9: 1.089
C2-H10: 1.089
C4-H11: 1.092
C4-H12: 1.094
C5-H13: 1.095
C5-H14: 1.089
N6-H15: 1.010
N6-H16: 1.012

angle: value (degrees)
C1-C2-F3: 107.9
C1-C2-C4: 113.7
F3-C2-C4: 107.6
C2-C4-C5: 112.7
C4-C5-N6: 110.0

### C#Cc1cnc(C(N)=O)cn1

bond: length (Å)
C1#C2: 1.206
C2-C3: 1.431
C3:C4: 1.399
C4:N5: 1.328
N5:C6: 1.335
C6-C7: 1.502
C7-N8: 1.348
C7=O9: 1.217
C6:C10: 1.393
C10:N11: 1.330
N11:C3: 1.340
C1-H12: 1.062
C4-H13: 1.081
N8-H14: 1.002
N8-H15: 1.003
C10-H16: 1.080

angle: value (degrees)
C1-C2-C3: 177.9
C2-C3-C4: 119.9
C2-C3-N11: 118.4
C4-C3-N11: 121.7
C3-C4-N5: 121.8
C4-N5-C6: 116.4
N5-C6-C7: 118.6
N5-C6-C10: 121.9
C7-C6-C10: 119.5
C6-C7-N8: 114.2
C6-C7-O9: 121.0
N8-C7-O9: 124.8
C6-C10-N11: 122.1
C10-N11-C3: 116.1

### C[C@H](c1nnno1)[C@@]1(N(C)C)CO1

bond: length (Å)
C1-C2: 1.525
C2-C3: 1.489
C3:N4: 1.298
N4:N5: 1.379
N5:N6: 1.247
N6:O7: 1.422
C2-C8: 1.527
C8-N9: 1.421
N9-C10: 1.460
N9-C11: 1.454
C8-C12: 1.461
C12-O13: 1.438
O7:C3: 1.324
O13-C8: 1.442
C1-H14: 1.088
C1-H15: 1.088
C1-H16: 1.087
C2-H17: 1.090
C10-H18: 1.087
C10-H19: 1.088
C10-H20: 1.095
C11-H21: 1.088
C11-H22: 1.097
C11-H23: 1.087
C12-H24: 1.080
C12-H25: 1.084

angle: value (degrees)
C1-C2-C3: 111.5
C1-C2-C8: 110.5
C3-C2-C8: 110.3
C2-C3-N4: 127.7
C2-C3-O7: 119.5
N4-C3-O7: 112.8
C3-N4-N5: 104.0
N4-N5-N6: 112.1
N5-N6-O7: 107.0
N6-O7-C3: 104.0
C2-C8-N9: 112.2
C2-C8-C12: 118.8
C2-C8-O13: 114.6
N9-C8-C12: 123.1

### CC(=O)Oc1nccc(-c2ccc(C#N)cc2)n1

bond: length (Å)
C1-C2: 1.494
C2=O3: 1.196
C2-O4: 1.371
O4-C5: 1.374
C5:N6: 1.320
N6:C7: 1.336
C7:C8: 1.384
C8:C9: 1.394
C9-C10: 1.478
C10:C11: 1.396
C11:C12: 1.386
C12:C13: 1.396
C13-C14: 1.434
C14#N15: 1.158
C13:C16: 1.397
C16:C17: 1.385
C9:N18: 1.338
N18:C5: 1.320
C17:C10: 1.397
C1-H19: 1.087
C1-H20: 1.088
C1-H21: 1.083
C7-H22: 1.082
C8-H23: 1.078
C11-H24: 1.080
C12-H25: 1.080
C16-H26: 1.080
C17-H27: 1.080

angle: value (degrees)
C1-C2-O3: 127.1
C1-C2-O4: 110.1
O3-C2-O4: 122.8
C2-O4-C5: 115.5
O4-C5-N6: 115.2
O4-C5-N18: 115.9
N6-C5-N18: 128.9
C5-N6-C7: 114.4
N6-C7-C8: 122.7
C7-C8-C9: 117.1
C8-C9-C10: 122.7
C8-C9-N18: 120.7
C10-C9-N18: 116.6
C9-C10-C11: 121.2

### N/C=C/C=C\C(=O)O

bond: length (Å)
N1-C2: 1.371
C2=C3: 1.350
C3-C4: 1.434
C4=C5: 1.351
C5-C6: 1.462
C6=O7: 1.211
C6-O8: 1.356
N1-H9: 1.003
N1-H10: 1.005
C2-H11: 1.083
C3-H12: 1.080
C4-H13: 1.086
C5-H14: 1.079
O8-H15: 0.965

angle: value (degrees)
N1-C2-C3: 125.3
C2-C3-C4: 120.1
C3-C4-C5: 128.1
C4-C5-C6: 124.2
C5-C6-O7: 127.7
C5-C6-O8: 111.1
O7-C6-O8: 121.2